Tautomeric equilibria (calculated, gas phase, 298.15 K, ±1.6 kJ/mol)

| tautomer A | tautomer B | ΔH (A to B) (kJ/mol) | ΔG (A to B) (kJ/mol) |
| --- | --- | --- | --- |
| Nc1ccc(C(Cl)CC(=O)O)cc1 | Nc1ccc(C(Cl)C=C(O)O)cc1 | 99.6 | 100.4 |
| O=C(O)CC(Cl)C1CCC1 | OC(O)=CC(Cl)C1CCC1 | 97.9 | 99.2 |
| O=C(O)CC(Cl)Cc1ccncc1 | OC(O)=CC(Cl)Cc1ccncc1 | 99.0 | 99.9 |
| O=C(O)CC(Cl)Cl | OC(O)=CC(Cl)Cl | 96.6 | 96.9 |
| O=CC(Cl)CCCO | OC=C(Cl)CCCO | 16.6 | 14.1 |
| O=CC(Cl)COc1ccccc1 | OC=C(Cl)COc1ccccc1 | 16.6 | 18.4 |
| O=CCC(Cl)C(F)F | OC=CC(Cl)C(F)F | 37.6 | 37.9 |
| O=[N+]([O-])CC(Cl)CF | [O-][N+](O)=CC(Cl)CF | 52.4 | 51.8 |
| CC(=O)C(C)F | C=C(O)C(C)F | 47.8 | 50.1 |
| CC(=O)C(C)F | CC(O)=C(C)F | 40.1 | 41.0 |
| CC(=O)C(F)Cc1ccncc1 | C=C(O)C(F)Cc1ccncc1 | 49.8 | 51.5 |
| CC(=O)C(F)Cc1ccncc1 | CC(O)=C(F)Cc1ccncc1 | 55.5 | 53.9 |
| CC(=O)CC(C)F | CC(O)=CC(C)F | 39.9 | 42.9 |
| CC(=O)CC(C)F | C=C(O)CC(C)F | 47.1 | 51.8 |
| CC(=O)CC(F)C1CC1 | CC(O)=CC(F)C1CC1 | 37.4 | 42.0 |
| CC(=O)CC(F)C1CC1 | C=C(O)CC(F)C1CC1 | 46.0 | 49.6 |